Bond lengths and angles, computed (isolated molecules, atoms numbered as in the SMILES, hydrogens last):

**F/C(=N\C1CCC1)c1[nH]ccc1CSc1cnno1**

bond	length (Å)
F1-C2	1.354
C2=N3	1.255
N3-C4	1.447
C4-C5	1.546
C5-C6	1.545
C6-C7	1.545
C2-C8	1.448
C8:N9	1.367
N9:C10	1.360
C10:C11	1.375
C11:C12	1.420
C12-C13	1.485
C13-S14	1.841
S14-C15	1.735
C15:C16	1.357
C16:N17	1.373
N17:N18	1.261
N18:O19	1.415
C7-C4	1.536
C12:C8	1.387
O19:C15	1.343

angle	value (degrees)
F1-C2-N3	123.0
F1-C2-C8	113.1
N3-C2-C8	123.9
C2-N3-C4	119.5
N3-C4-C5	117.9
N3-C4-C7	116.8
C5-C4-C7	88.3
C4-C5-C6	87.5
C5-C6-C7	88.0
C6-C7-C4	87.9
C2-C8-N9	118.3
C2-C8-C12	133.7
N9-C8-C12	108.0
C8-N9-C10	109.9

**CCOc1cc(N)c(NC)c(NCN)c1**

bond	length (Å)
C1-C2	1.508
C2-O3	1.418
O3-C4	1.362
C4:C5	1.390
C5:C6	1.391
C6-N7	1.404
C6:C8	1.397
C8-N9	1.427
N9-C10	1.463
C8:C11	1.401
C11-N12	1.384
N12-C13	1.449
C13-N14	1.451
C11:C15	1.401
C15:C4	1.392

angle	value (degrees)
C1-C2-O3	107.3
C2-O3-C4	117.7
O3-C4-C5	115.3
O3-C4-C15	123.5
C5-C4-C15	121.2
C4-C5-C6	119.5
C5-C6-N7	120.4
C5-C6-C8	120.4
N7-C6-C8	119.1
C6-C8-N9	122.4
C6-C8-C11	119.5
N9-C8-C11	118.1
C8-N9-C10	113.8
C8-C11-N12	117.5